Computed positions (Å), relaxed molecules. Atoms in the order of the SMILES, hydrogens last

COCC/C(=N/CC(F)F)OC

{"atoms": ["C", "O", "C", "C", "C", "N", "C", "C", "F", "F", "O", "C", "H", "H", "H", "H", "H", "H", "H", "H", "H", "H", "H", "H", "H"],
 "positions": [[0.722, 3.948, 0.407], [-0.305, 3.009, 0.189], [0.203, 1.692, 0.166], [-0.976, 0.771, -0.049], [-0.574, -0.671, -0.089], [0.636, -1.018, 0.059], [0.929, -2.436, 0.013], [2.421, -2.615, 0.062], [2.988, -2.196, -1.098], [2.714, -3.939, 0.191], [-1.534, -1.614, -0.28], [-2.884, -1.209, -0.474], [1.478, 3.898, -0.383], [0.267, 4.934, 0.406], [1.213, 3.778, 1.37], [0.935, 1.572, -0.638], [0.709, 1.455, 1.106], [-1.476, 1.045, -0.98], [-1.703, 0.929, 0.75], [0.554, -2.913, -0.895], [0.493, -2.958, 0.868], [2.893, -2.075, 0.88], [-3.277, -0.7, 0.404], [-3.442, -2.124, -0.638], [-2.986, -0.565, -1.347]]}

C=C[C@H](CCO)N/C=C/c1ccc(N)cc1

{"atoms": ["C", "C", "C", "C", "C", "O", "N", "C", "C", "C", "C", "C", "C", "N", "C", "C", "H", "H", "H", "H", "H", "H", "H", "H", "H", "H", "H", "H", "H", "H", "H", "H", "H", "H"],
 "positions": [[-0.382, -3.042, -1.337], [-0.663, -2.895, -0.045], [0.292, -2.348, 0.979], [0.652, -3.411, 2.015], [1.763, -2.996, 2.968], [1.378, -1.981, 3.875], [-0.249, -1.173, 1.666], [-0.503, 0.002, 0.951], [0.028, 0.355, -0.228], [-0.216, 1.638, -0.893], [0.679, 2.092, -1.865], [0.5, 3.305, -2.516], [-0.596, 4.112, -2.216], [-0.822, 5.306, -2.911], [-1.509, 3.662, -1.26], [-1.323, 2.448, -0.618], [0.582, -2.752, -1.737], [-1.102, -3.453, -2.03], [-1.64, -3.186, 0.332], [1.211, -2.037, 0.475], [-0.239, -3.679, 2.59], [0.967, -4.309, 1.478], [2.062, -3.849, 3.574], [2.638, -2.683, 2.387], [0.997, -1.276, 3.34], [-1.014, -1.419, 2.278], [-1.153, 0.686, 1.483], [0.703, -0.32, -0.737], [1.542, 1.485, -2.111], [1.212, 3.627, -3.265], [0.014, 5.724, -3.285], [-1.361, 5.982, -2.396], [-2.383, 4.262, -1.035], [-2.067, 2.12, 0.095]]}

CO/C=C\CCCO

{"atoms": ["C", "O", "C", "C", "C", "C", "C", "O", "H", "H", "H", "H", "H", "H", "H", "H", "H", "H", "H", "H"],
 "positions": [[0.593, 1.274, -2.587], [0.244, 0.549, -1.418], [1.315, 0.026, -0.744], [1.164, -0.923, 0.178], [-0.153, -1.532, 0.555], [-0.781, -0.898, 1.802], [-1.056, 0.589, 1.645], [-1.907, 0.874, 0.547], [-0.324, 1.706, -2.973], [1.03, 0.612, -3.334], [1.298, 2.072, -2.348], [2.276, 0.461, -0.993], [2.057, -1.234, 0.701], [-0.849, -1.434, -0.277], [-0.018, -2.599, 0.733], [-1.72, -1.409, 2.019], [-0.123, -1.04, 2.664], [-0.114, 1.135, 1.546], [-1.563, 0.962, 2.534], [-1.369, 0.807, -0.248]]}